One bond to hydrogen stretched or pressed: computed positions (nm) and forces (kJ/mol/nm, ±9); atoms in the order of the SMILES, hydrogens last

molecule,bond,relaxed length (nm),length (nm),"force on H, away from its neighbour (kJ/mol/nm)",energy above the relaxed shape (kJ/mol)
CS(=O)(=O)O[C@H]1CCC[C@@H]1C#N,C10–H23,0.1088,0.1414,-4377,96.5
Cc1ccc(-c2ccc(CF)o2)cc1,C3–H18,0.1082,0.1299,-3993,52.9

## CS(=O)(=O)O[C@H]1CCC[C@@H]1C#N

23
positions, forces
C -0.2217 -0.1219 -0.2364 11 10 10
S -0.1741 0.0122 -0.1340 -9 22 35
O -0.2796 0.0460 -0.0443 -3 -9 -24
O -0.1154 0.1140 -0.2146 -39 -18 -71
O -0.0597 -0.0615 -0.0526 22 -41 24
C -0.0294 -0.0115 0.0805 -177 150 -177
C 0.0807 -0.1009 0.1341 25 92 38
C 0.2107 -0.0482 0.0695 -28 -21 -16
C 0.1765 0.0908 0.0113 -105 153 -144
C 0.0383 0.1260 0.0693 -1807 2335 -1967
C 0.0496 0.1832 0.2037 -143 31 -433
N 0.0607 0.2249 0.3109 21 38 141
H -0.2970 -0.0829 -0.3042 -12 5 -10
H -0.1346 -0.1558 -0.2917 8 -1 -6
H -0.2626 -0.2007 -0.1742 -4 -12 9
H -0.1212 -0.0107 0.1386 7 7 7
H 0.0603 -0.2053 0.1122 -15 -31 -19
H 0.0838 -0.0890 0.2423 -6 -6 -13
H 0.2900 -0.0417 0.1434 15 9 20
H 0.2451 -0.1149 -0.0093 -12 25 8
H 0.2506 0.1664 0.0356 -4 15 2
H 0.1667 0.0862 -0.0969 21 -11 12
H -0.0345 0.2158 -0.0122 2237 -2744 2574

## Cc1ccc(-c2ccc(CF)o2)cc1

25
positions, forces
C -0.1721 0.3319 0.2575 -24 14 -23
C -0.1195 0.2266 0.1642 55 76 277
C -0.0239 0.1344 0.2067 1250 199 3294
C 0.0229 0.0349 0.1220 137 -45 216
C -0.0249 0.0252 -0.0088 -46 64 -13
C 0.0240 -0.0779 -0.0991 36 -33 4
C -0.0049 -0.1104 -0.2284 -19 13 15
C 0.0775 -0.2220 -0.2613 -3 -16 -46
C 0.1509 -0.2496 -0.1505 14 -2 20
C 0.2529 -0.3517 -0.1204 -18 3 -8
F 0.2000 -0.4546 -0.0429 -4 0 -1
O 0.1194 -0.1622 -0.0508 -3 14 -4
C -0.1204 0.1175 -0.0522 -15 8 -8
C -0.1667 0.2165 0.0333 41 -64 -19
H -0.0963 0.3620 0.3295 5 -18 -3
H -0.2581 0.2946 0.3134 13 -2 -3
H -0.2042 0.4203 0.2027 -9 6 -8
H 0.0222 0.1419 0.3279 -1422 -225 -3724
H 0.0970 -0.0356 0.1569 -14 3 -15
H -0.0761 -0.0610 -0.2921 2 -5 -2
H 0.0818 -0.2752 -0.3548 0 14 24
H 0.3357 -0.3088 -0.0643 13 6 9
H 0.2895 -0.3952 -0.2131 -1 -7 -5
H -0.1584 0.1123 -0.1533 3 -1 3
H -0.2405 0.2872 -0.0023 9 -1 16